# Bond dissociation enthalpies (calculated, gas phase, 298.15 K, ±0.02 eV)

## C[N+]([O-])=CS(C)(=O)=O

bond	radicals formed	bond dissociation enthalpy (eV)
C-H	C[N+]([O-])=[C]S(C)(=O)=O + hydrogen atom ([H])	4.961
C-H	[CH2]S(=O)(=O)C=[N+](C)[O-] + hydrogen atom ([H])	4.508
C-H	[CH2][N+]([O-])=CS(C)(=O)=O + hydrogen atom ([H])	4.197
C-S	[CH]=[N+](C)[O-] + C[S](=O)=O	3.493
C-S	C[N+]([O-])=C[S](=O)=O + methyl radical ([CH3])	3.210

## C[N+]([O-])=CS(C)=O

bond	radicals formed	bond dissociation enthalpy (eV)
C-H	C[N+]([O-])=[C]S(C)=O + hydrogen atom ([H])	4.874
C-H	[CH2]S(=O)C=[N+](C)[O-] + hydrogen atom ([H])	4.428
C-H	[CH2][N+]([O-])=CS(C)=O + hydrogen atom ([H])	4.131
C-S	[CH]=[N+](C)[O-] + C[S]=O	2.880
C-S	C[N+]([O-])=C[S]=O + methyl radical ([CH3])	2.147

## C[N+]([O-])=C[N+](=O)[O-]

bond	radicals formed	bond dissociation enthalpy (eV)
C-H	C[N+]([O-])=[C][N+](=O)[O-] + hydrogen atom ([H])	5.004
C-H	[CH2][N+]([O-])=C[N+](=O)[O-] + hydrogen atom ([H])	4.199
C-N	[CH]=[N+](C)[O-] + O=[N+][O-]	2.945

## C[N+]([O-])=C[Si](C)(C)C

bond	radicals formed	bond dissociation enthalpy (eV)
C-Si	[CH]=[N+](C)[O-] + C[Si](C)C	4.741
C-H	C[N+]([O-])=[C][Si](C)(C)C + hydrogen atom ([H])	4.637
C-H	[CH2][Si](C)(C)C=[N+](C)[O-] + hydrogen atom ([H])	4.391
C-H	[CH2][N+]([O-])=C[Si](C)(C)C + hydrogen atom ([H])	4.118
C-Si	C[N+]([O-])=C[Si](C)C + methyl radical ([CH3])	3.942

## C[N+]([O-])=Cc1ccc(C#N)cc1

bond	radicals formed	bond dissociation enthalpy (eV)
C-C	C[N+]([O-])=Cc1cc[c]cc1 + [C]#N	5.804
C-C	[CH]=[N+](C)[O-] + N#Cc1cc[c]cc1	5.364
C-H	C[N+]([O-])=Cc1c[c]c(C#N)cc1 + hydrogen atom ([H])	4.968
C-H	C[N+]([O-])=[C]c1ccc(C#N)cc1 + hydrogen atom ([H])	4.927
C-H	C[N+]([O-])=Cc1[c]cc(C#N)cc1 + hydrogen atom ([H])	4.910
C-H	[CH2][N+]([O-])=Cc1ccc(C#N)cc1 + hydrogen atom ([H])	4.025

## C[N+]([O-])=Cc1ccc(C(F)(F)F)cc1

bond	radicals formed	bond dissociation enthalpy (eV)
C-C	[CH]=[N+](C)[O-] + FC(F)(F)c1cc[c]cc1	5.353
C-F	C[N+]([O-])=Cc1ccc([C](F)F)cc1 + fluorine atom ([F])	5.027
C-H	C[N+]([O-])=Cc1c[c]c(C(F)(F)F)cc1 + hydrogen atom ([H])	4.942
C-H	C[N+]([O-])=[C]c1ccc(C(F)(F)F)cc1 + hydrogen atom ([H])	4.921
C-H	C[N+]([O-])=Cc1[c]cc(C(F)(F)F)cc1 + hydrogen atom ([H])	4.908
C-C	C[N+]([O-])=Cc1cc[c]cc1 + F[C](F)F	4.792
C-H	[CH2][N+]([O-])=Cc1ccc(C(F)(F)F)cc1 + hydrogen atom ([H])	4.036

## C[N+]([O-])=Cc1ccc([N+](=O)[O-])cc1

bond	radicals formed	bond dissociation enthalpy (eV)
C-C	[CH]=[N+](C)[O-] + O=[N+]([O-])c1cc[c]cc1	5.370
C-H	C[N+]([O-])=Cc1c[c]c([N+](=O)[O-])cc1 + hydrogen atom ([H])	5.005
C-H	C[N+]([O-])=[C]c1ccc([N+](=O)[O-])cc1 + hydrogen atom ([H])	4.929
C-H	C[N+]([O-])=Cc1[c]cc([N+](=O)[O-])cc1 + hydrogen atom ([H])	4.914
C-H	[CH2][N+]([O-])=Cc1ccc([N+](=O)[O-])cc1 + hydrogen atom ([H])	4.029
C-N	C[N+]([O-])=Cc1cc[c]cc1 + O=[N+][O-]	3.195

## C[N+]([O-])=Cc1ccccc1

bond	radicals formed	bond dissociation enthalpy (eV)
C-C	[CH]=[N+](C)[O-] + phenyl radical ([c]1ccccc1)	5.337
C-H	C[N+]([O-])=[C]c1ccccc1 + hydrogen atom ([H])	4.902
C-H	C[N+]([O-])=Cc1cc[c]cc1 + hydrogen atom ([H])	4.888
C-H	C[N+]([O-])=Cc1[c]cccc1 + hydrogen atom ([H])	4.880
C-H	C[N+]([O-])=Cc1c[c]ccc1 + hydrogen atom ([H])	4.879
C-H	[CH2][N+]([O-])=Cc1ccccc1 + hydrogen atom ([H])	4.021